Conformers of O=C[C@H](/C=C\C(F)(F)F)C(F)F, computed (isolated molecules, atoms numbered as in the SMILES, hydrogens last, machine-learned potential, ±0.1 kcal/mol)

{"conformer": "1", "shape": "O1-C2-C3-C4 -6°; C2-C3-C4-C5 141°; C4-C5-C6-F7 53°; C2-C3-C10-F11 58°", "relative_energy_kcal_per_mol": 0.00}
{"conformer": "2", "shape": "O1-C2-C3-C4 -8°; C2-C3-C4-C5 156°; C4-C5-C6-F7 6°; C2-C3-C10-F11 -60°", "relative_energy_kcal_per_mol": 0.36}
{"conformer": "3", "shape": "O1-C2-C3-C4 24°; C2-C3-C4-C5 124°; C4-C5-C6-F7 -60°; C2-C3-C10-F11 -57°", "relative_energy_kcal_per_mol": 1.34}
{"conformer": "4", "shape": "O1-C2-C3-C4 -15°; C2-C3-C4-C5 -54°; C4-C5-C6-F7 -10°; C2-C3-C10-F11 -52°", "relative_energy_kcal_per_mol": 2.96}